Bonds broken and formed (computed, gas phase, 298.15 K, bond dissociation enthalpies in kJ/mol, ±2 kJ/mol):

C=CC(O)(CBr)OC + Cl (hydrogen chloride) → CCl (chloromethane) + C=CC(O)(O)CBr; broken C-O in C=CC(O)(CBr)OC 361.0, Cl-H in Cl (hydrogen chloride) 431.1; formed C-Cl in CCl (chloromethane) 349.7, O-H in C=CC(O)(O)CBr 457.2; ΔH 792.1 - 806.9 = -14.8 kJ/mol

N#CCC(CC=O)Cc1ccc([N+](=O)[O-])cc1 + [H][H] (hydrogen) → O=CCCCc1ccc([N+](=O)[O-])cc1 + CC#N (acetonitrile); broken C-C in N#CCC(CC=O)Cc1ccc([N+](=O)[O-])cc1 348.4, H-H in [H][H] (hydrogen) 435.4; formed C-H in O=CCCCc1ccc([N+](=O)[O-])cc1 414.9, C-H in CC#N (acetonitrile) 403.1; ΔH 783.8 - 818.0 = -34.2 kJ/mol